Calculated deprotonation enthalpies (gas phase, 298.15 K, ±1.9 kJ/mol)

C=Cc1cn(CO)cn1

ion formed: atom, deprotonation enthalpy (kJ/mol)
C=Cc1cn(C[O-])cn1: O, 1470.1

NCNNc1ccsc1

NCN[N-]c1ccsc1: N, 1502.9
NC[N-]Nc1ccsc1: N, 1566.3
[NH-]CNNc1ccsc1: N, 1582.7

O=C1OC(Cl)CC1S

O=C1OC(Cl)CC1[S-]: S, 1397.5
O=C1OC(Cl)C[C-]1S: C, 1451.0

C#CC(F)CS(C)=O

C#CC(F)[CH-]S(C)=O: C, 1502.2
[C-]#CC(F)CS(C)=O: C, 1505.0
C#CC(F)CS([CH2-])=O: C, 1537.1

COC(=O)O

COC(=O)[O-]: O, 1425.1

NNc1ccnnc1

N[N-]c1ccnnc1: N, 1443.2
[NH-]Nc1ccnnc1: N, 1524.0